Calculated conformers of CC(=O)N[C@@](N)(O)C[SiH3] (gas phase, atoms numbered as in the SMILES, hydrogens last, ±0.1 kcal/mol)

conformer	shape	relative energy (kcal/mol)
1	C1-C2-N4-C5 -175°; C2-N4-C5-N6 -168°; N4-C5-N6-H14 75°; N4-C5-O7-H16 52°; N4-C5-C8-Si9 67°; hydrogen bond O7-H···O3 1.92 Å	0.00
2	C1-C2-N4-C5 176°; C2-N4-C5-N6 -70°; N4-C5-N6-H14 175°; N4-C5-O7-H16 -54°; N4-C5-C8-Si9 69°; hydrogen bond O7-H···O3 1.98 Å	1.21
3	C1-C2-N4-C5 174°; C2-N4-C5-N6 -69°; N4-C5-N6-H14 176°; N4-C5-O7-H16 -54°; N4-C5-C8-Si9 70°; hydrogen bond O7-H···O3 1.98 Å	1.26
4	C1-C2-N4-C5 177°; C2-N4-C5-N6 -70°; N4-C5-N6-H14 59°; N4-C5-O7-H16 -55°; N4-C5-C8-Si9 -168°; hydrogen bond O7-H···O3 1.99 Å	1.36
5	C1-C2-N4-C5 178°; C2-N4-C5-N6 57°; N4-C5-N6-H14 -63°; N4-C5-O7-H16 -173°; N4-C5-C8-Si9 175°	2.06